Bond strengths, computed (isolated molecules, 298.15 K, machine-learned potential, ±2 kJ/mol):

**CCC1CCC(S)C1**

| bond | radicals formed | bond dissociation enthalpy (kJ/mol) |
| --- | --- | --- |
| C-S | CCC1C[CH]CC1 + [SH] | 299.3 |
| C-C | [CH2]C + SC1C[CH]CC1 | 356.7 |
| S-H | CCC1CCC([S])C1 + [H] | 364.6 |
| C-C | [CH3] + [CH2]C1CCC(S)C1 | 373.9 |
| C-H | CCC1CC[C](S)C1 + [H] | 378.5 |
| C-H | CC[C]1CCC(S)C1 + [H] | 397.9 |
| C-H | CCC1C[CH]C(S)C1 + [H] | 399.8 |
| C-H | CCC1[CH]C(S)CC1 + [H] | 402.3 |
| C-H | CCC1[CH]CC(S)C1 + [H] | 404.0 |
| C-H | C[CH]C1CCC(S)C1 + [H] | 413.7 |
| C-H | [CH2]CC1CCC(S)C1 + [H] | 424.3 |

**CN(C)C1CCC(F)C1**

| bond | radicals formed | bond dissociation enthalpy (kJ/mol) |
| --- | --- | --- |
| C-N | C[N]C + FC1C[CH]CC1 | 321.7 |
| C-N | [CH3] + C[N]C1CCC(F)C1 | 325.4 |
| C-H | CN(C)[C]1CCC(F)C1 + [H] | 379.6 |
| C-H | [CH2]N(C)C1CCC(F)C1 + [H] | 389.3 |
| C-H | CN(C)C1C[CH]C(F)C1 + [H] | 407.1 |
| C-H | CN(C)C1CC[C](F)C1 + [H] | 410.6 |
| C-H | CN(C)C1[CH]CC(F)C1 + [H] | 410.7 |
| C-H | CN(C)C1[CH]C(F)CC1 + [H] | 413.7 |
| C-F | CN(C)C1C[CH]CC1 + [F] | 471.1 |

**CN(C)C1CCC(N)C1**

| bond | radicals formed | bond dissociation enthalpy (kJ/mol) |
| --- | --- | --- |
| C-N | C[N]C + NC1C[CH]CC1 | 320.3 |
| C-N | [CH3] + C[N]C1CCC(N)C1 | 323.8 |
| C-N | CN(C)C1C[CH]CC1 + [NH2] | 348.4 |
| C-H | CN(C)C1CC[C](N)C1 + [H] | 374.9 |
| C-H | CN(C)[C]1CCC(N)C1 + [H] | 376.7 |
| C-H | [CH2]N(C)C1CCC(N)C1 + [H] | 389.0 |
| C-H | CN(C)C1C[CH]C(N)C1 + [H] | 405.0 |
| C-H | CN(C)C1[CH]CC(N)C1 + [H] | 408.8 |
| C-H | CN(C)C1[CH]C(N)CC1 + [H] | 410.6 |
| N-H | CN(C)C1CCC([NH])C1 + [H] | 418.6 |

**CN(C)C1CCC(O)C1**

| bond | radicals formed | bond dissociation enthalpy (kJ/mol) |
| --- | --- | --- |
| C-N | [CH3] + C[N]C1CCC(O)C1 | 321.9 |
| C-N | C[N]C + OC1C[CH]CC1 | 327.0 |
| C-H | CN(C)[C]1CCC(O)C1 + [H] | 380.2 |
| C-O | CN(C)C1C[CH]CC1 + [OH] | 393.9 |
| C-H | [CH2]N(C)C1CCC(O)C1 + [H] | 394.9 |
| C-H | CN(C)C1CC[C](O)C1 + [H] | 397.4 |
| C-H | CN(C)C1[CH]CC(O)C1 + [H] | 402.2 |
| C-H | CN(C)C1C[CH]C(O)C1 + [H] | 408.2 |
| C-H | CN(C)C1[CH]C(O)CC1 + [H] | 421.8 |
| O-H | CN(C)C1CCC([O])C1 + [H] | 444.2 |

**CN(C)C1CCCC1**

| bond | radicals formed | bond dissociation enthalpy (kJ/mol) |
| --- | --- | --- |
| C-N | C[N]C + [CH]1CCCC1 | 319.3 |
| C-N | [CH3] + C[N]C1CCCC1 | 325.5 |
| C-H | CN(C)[C]1CCCC1 + [H] | 376.1 |
| C-H | [CH2]N(C)C1CCCC1 + [H] | 387.7 |
| C-H | CN(C)C1C[CH]CC1 + [H] | 401.3 |
| C-H | CN(C)C1[CH]CCC1 + [H] | 407.4 |

**COC(=O)C1CCCC1**

| bond | radicals formed | bond dissociation enthalpy (kJ/mol) |
| --- | --- | --- |
| C-O | [CH3] + [O]C(=O)C1CCCC1 | 364.2 |
| C-H | COC(=O)[C]1CCCC1 + [H] | 370.7 |
| C-C | CO[C]=O + [CH]1CCCC1 | 378.2 |
| C-H | COC(=O)C1[CH]CCC1 + [H] | 404.2 |
| C-H | COC(=O)C1C[CH]CC1 + [H] | 404.3 |
| C-H | [CH2]OC(=O)C1CCCC1 + [H] | 415.2 |
| C-O | C[O] + O=[C]C1CCCC1 | 418.4 |

**COC1CCC(Br)C1**

| bond | radicals formed | bond dissociation enthalpy (kJ/mol) |
| --- | --- | --- |
| C-Br | COC1C[CH]CC1 + [Br] | 291.1 |
| C-O | [CH3] + [O]C1CCC(Br)C1 | 350.1 |
| C-O | C[O] + BrC1C[CH]CC1 | 352.5 |
| C-H | COC1C[CH]C(Br)C1 + [H] | 395.0 |
| C-H | CO[C]1CCC(Br)C1 + [H] | 397.1 |
| C-H | COC1[CH]C(Br)CC1 + [H] | 400.4 |
| C-H | [CH2]OC1CCC(Br)C1 + [H] | 400.5 |
| C-H | COC1CC[C](Br)C1 + [H] | 402.3 |
| C-H | COC1[CH]CC(Br)C1 + [H] | 411.9 |

**COC1CCC(C#N)C1**

| bond | radicals formed | bond dissociation enthalpy (kJ/mol) |
| --- | --- | --- |
| C-O | [CH3] + N#CC1CCC([O])C1 | 350.3 |
| C-O | C[O] + N#CC1C[CH]CC1 | 353.2 |
| C-H | COC1CC[C](C#N)C1 + [H] | 369.8 |
| C-H | CO[C]1CCC(C#N)C1 + [H] | 396.6 |
| C-H | [CH2]OC1CCC(C#N)C1 + [H] | 400.7 |
| C-H | COC1[CH]CC(C#N)C1 + [H] | 408.2 |
| C-H | COC1C[CH]C(C#N)C1 + [H] | 409.8 |
| C-H | COC1[CH]C(C#N)CC1 + [H] | 415.0 |
| C-C | COC1C[CH]CC1 + [C]#N | 495.7 |